Heats of reaction (calculated, isolated molecules, 298.15 K, from a machine-learned potential, ±0.6 kcal/mol):

reaction: type | reaction enthalpy (kcal/mol) | ΔG (kcal/mol)
COC(Cl)c1nn[nH]n1 + Cl (hydrogen chloride) = COCc1nn[nH]n1 + ClCl (chlorine): reverse of the chlorination of a saturated carbon | 30.2 | 29.6
ClCOCc1nn[nH]n1 + Cl (hydrogen chloride) = COCc1nn[nH]n1 + ClCl (chlorine): reverse of the chlorination of a saturated carbon | 31.8 | 30.9
ClCOCc1nnns1 + Cl (hydrogen chloride) = COCc1nnns1 + ClCl (chlorine): reverse of the chlorination of a saturated carbon | 30.7 | 29.7
COC (dimethyl ether) + Cc1nnns1 = COCc1nnns1 + C (methane): reverse of the exchange of groups with methane | -3.5 | -1.7
COC(Cl)c1nnns1 + Cl (hydrogen chloride) = COCc1nnns1 + ClCl (chlorine): reverse of the chlorination of a saturated carbon | 30.0 | 29.0